## Calculated conformers (gas phase, atoms numbered as in the SMILES, hydrogens last, ±0.1 kcal/mol)

### C[Si](C)(C)CC(=O)O/N=C/c1ccc(Cl)cc1

conformer	shape	ΔE (kcal/mol)
1	C1-Si2-C5-C6 -52°; Si2-C5-C6-O7 -82°; C5-C6-O8-N9 -174°; C6-O8-N9-C10 180°; N9-C10-C11-C12 0°	0.00
2	C1-Si2-C5-C6 -64°; Si2-C5-C6-O7 82°; C5-C6-O8-N9 174°; C6-O8-N9-C10 179°; N9-C10-C11-C12 180°	0.00
3	C1-Si2-C5-C6 -60°; Si2-C5-C6-O7 -85°; C5-C6-O8-N9 -175°; C6-O8-N9-C10 179°; N9-C10-C11-C12 -1°	0.04
4	C1-Si2-C5-C6 62°; Si2-C5-C6-O7 -87°; C5-C6-O8-N9 3°; C6-O8-N9-C10 -174°; N9-C10-C11-C12 -177°	0.24
5	C1-Si2-C5-C6 96°; Si2-C5-C6-O7 -91°; C5-C6-O8-N9 -2°; C6-O8-N9-C10 178°; N9-C10-C11-C12 178°	0.60

### C1C[C@@H]2CCN[C@@H]3CCOCC[C@]23NCN1

conformer	shape	ΔE (kcal/mol)
1	C2 on C3 equatorial; C8 on C7 equatorial; C12 on C13 axial; N14 on C13 equatorial	0.00
2	C2 on C3 equatorial; C8 on C7 equatorial; C12 on C13 axial; N14 on C13 equatorial	2.42
3	C2 on C3 equatorial; C8 on C7 equatorial; C12 on C13 axial; N14 on C13 equatorial; hydrogen bond N14-H···O10 2.20 Å	2.92
4	C2 on C3 equatorial; C8 on C7 equatorial; C12 on C13 axial; N14 on C13 equatorial; hydrogen bond N14-H···O10 2.13 Å	5.44
5	C2 on C3 equatorial; C8 on C7 equatorial; C12 on C13 axial; N14 on C13 equatorial	7.64

### C1C[C@@H]2CCN[C@H]3CCOCC[C@]23NCN1

conformer	shape	ΔE (kcal/mol)
1	differs in other angles	0.00
2	hydrogen bond N14-H···O10 2.19 Å	0.28
3	hydrogen bond N14-H···O10 2.21 Å	1.10
4	differs in other angles	3.54
5	differs in other angles	5.51

### COc1nc(OC(F)(F)F)n[nH]1

conformer	shape	ΔE (kcal/mol)
1	C1-O2-C3-N4 1°; N4-C5-O6-C7 -180°; C5-O6-C7-F8 61°	0.00
2	C1-O2-C3-N4 0°; N4-C5-O6-C7 1°; C5-O6-C7-F8 179°	0.15
3	C1-O2-C3-N4 179°; N4-C5-O6-C7 179°; C5-O6-C7-F8 -180°	4.88
4	C1-O2-C3-N4 180°; N4-C5-O6-C7 0°; C5-O6-C7-F8 -61°	5.00